Vibrations, computed (gas phase, harmonic)

CNc1cncc(B(O)OC#N)c1CNc1nnno1, C9H10BN7O3

Vibrational wavenumbers, cm⁻¹: 25, 39, 59, 68, 79, 91, 110, 137, 160, 173, 183, 219, 246, 267, 285, 296, 323, 365, 403, 449, 485, 504, 511, 525, 540, 544, 591, 618, 628, 650, 664, 683, 691, 734, 746, 774, 787, 849, 875, 902, 954, 961, 1013, 1019, 1046, 1089, 1109, 1135, 1148, 1153, 1161, 1192, 1211, 1241, 1266, 1286, 1313, 1360, 1368, 1394, 1417, 1458, 1464, 1476, 1478, 1504, 1506, 1526, 1529, 1581, 1610, 1632, 1672, 2310, 3004, 3086, 3096, 3144, 3148, 3189, 3196, 3487, 3641, 3763
Zero-point energy: 572 kJ/mol
Entropy at 298.15 K (vibrations below 60 cm^-1 counted as 60): 572.4 J/(mol K)
Rotational constants (GHz): 0.464, 0.239, 0.168

CNc1cncc(P(C)C)c1, C8H13N2P

Vibrational wavenumbers, cm⁻¹: 30, 98, 104, 122, 186, 202, 205, 228, 254, 263, 270, 335, 385, 425, 466, 487, 574, 616, 677, 699, 722, 724, 826, 877, 889, 896, 912, 934, 951, 967, 1032, 1089, 1128, 1152, 1161, 1209, 1261, 1316, 1320, 1330, 1355, 1438, 1451, 1465, 1467, 1474, 1478, 1481, 1498, 1523, 1540, 1610, 1633, 2998, 3026, 3028, 3081, 3112, 3113, 3128, 3129, 3138, 3140, 3178, 3185, 3618
Zero-point energy: 524 kJ/mol
Entropy at 298.15 K (vibrations below 60 cm^-1 counted as 60): 453.2 J/(mol K)
Rotational constants (GHz): 1.404, 0.655, 0.507

CNc1cnccc1C[C@H]1CSCN1, C10H15N3S

Vibrational wavenumbers, cm⁻¹: 51, 56, 85, 116, 122, 186, 193, 230, 254, 278, 314, 365, 449, 475, 482, 492, 528, 557, 596, 658, 688, 704, 756, 776, 807, 840, 846, 877, 886, 914, 918, 944, 971, 1023, 1051, 1071, 1082, 1108, 1121, 1141, 1152, 1158, 1212, 1219, 1229, 1236, 1258, 1279, 1296, 1326, 1346, 1358, 1371, 1390, 1450, 1471, 1484, 1491, 1498, 1502, 1508, 1510, 1531, 1560, 1619, 1642, 2995, 3038, 3050, 3062, 3081, 3086, 3094, 3123, 3140, 3149, 3170, 3187, 3191, 3449, 3540
Zero-point energy: 649 kJ/mol
Entropy at 298.15 K (vibrations below 60 cm^-1 counted as 60): 474.3 J/(mol K)
Rotational constants (GHz): 0.974, 0.413, 0.340

CNc1cnccn1, C5H7N3

Vibrational wavenumbers, cm⁻¹: 110, 147, 214, 220, 365, 427, 457, 546, 618, 661, 768, 844, 858, 922, 977, 1019, 1065, 1105, 1146, 1158, 1208, 1234, 1317, 1362, 1416, 1462, 1488, 1512, 1519, 1554, 1592, 1639, 3035, 3113, 3151, 3152, 3180, 3207, 3655
Zero-point energy: 320 kJ/mol
Entropy at 298.15 K (vibrations below 60 cm^-1 counted as 60): 347.9 J/(mol K)
Rotational constants (GHz): 5.333, 1.624, 1.257

CNc1cncnc1C#Cc1ccccc1CNc1cc(C)c[nH]1, C19H19N5

Vibrational wavenumbers, cm⁻¹: 20, 42, 46, 61, 69, 75, 93, 112, 116, 121, 130, 146, 187, 202, 216, 244, 249, 283, 302, 315, 329, 362, 398, 399, 406, 440, 487, 502, 511, 520, 557, 569, 580, 604, 611, 621, 627, 633, 652, 702, 703, 726, 760, 771, 774, 784, 788, 820, 868, 894, 904, 909, 960, 971, 985, 999, 1004, 1004, 1020, 1062, 1066, 1073, 1103, 1123, 1128, 1146, 1158, 1174, 1177, 1187, 1198, 1224, 1230, 1235, 1256, 1269, 1300, 1309, 1332, 1345, 1364, 1380, 1416, 1430, 1440, 1456, 1462, 1481, 1488, 1492, 1499, 1504, 1513, 1521, 1526, 1530, 1534, 1590, 1600, 1614, 1616, 1646, 1649, 2275, 2998, 3003, 3035, 3062, 3070, 3096, 3121, 3159, 3176, 3187, 3191, 3200, 3202, 3212, 3252, 3266, 3522, 3542, 3684
Zero-point energy: 917 kJ/mol
Entropy at 298.15 K (vibrations below 60 cm^-1 counted as 60): 647.4 J/(mol K)
Rotational constants (GHz): 0.220, 0.214, 0.114

CNc1cncnc1C[C@H](O)C=O, C8H11N3O2

Vibrational wavenumbers, cm⁻¹: 45, 85, 107, 128, 135, 184, 205, 236, 277, 312, 344, 404, 451, 474, 497, 540, 570, 581, 598, 671, 702, 762, 821, 842, 884, 915, 934, 969, 1011, 1066, 1084, 1125, 1150, 1160, 1176, 1193, 1230, 1262, 1264, 1300, 1355, 1362, 1373, 1398, 1447, 1467, 1474, 1477, 1486, 1504, 1522, 1546, 1618, 1619, 1766, 2975, 3002, 3014, 3076, 3089, 3139, 3145, 3194, 3202, 3551, 3634
Zero-point energy: 509 kJ/mol
Entropy at 298.15 K (vibrations below 60 cm^-1 counted as 60): 451.8 J/(mol K)
Rotational constants (GHz): 1.061, 0.753, 0.502